Geometry of CO[C@]1(N(C#N)[C@H]2[C@H](F)[C@H]2N(C)C)CSCS1, C10H16FN3OS2, computed (isolated molecules, Å, at the energy minimum):

33
CO[C@]1(N(C#N)[C@H]2[C@H](F)[C@H]2N(C)C)CSCS1 C10H16FN3OS2
C -0.899 1.510 1.379
O 0.477 1.585 1.004
C 0.721 1.588 -0.369
N 0.144 0.421 -1.031
C -0.961 0.536 -1.768
N -1.924 0.614 -2.414
C 0.803 -0.851 -0.989
C 1.300 -1.360 0.322
F 2.525 -1.958 0.328
C 0.162 -2.067 -0.309
N -1.114 -1.961 0.317
C -1.154 -2.751 1.541
C -2.175 -2.384 -0.590
C 2.237 1.627 -0.536
S 2.841 3.303 -0.196
C 1.218 4.119 -0.253
S 0.082 3.098 -1.195
H -0.915 1.621 2.459
H -1.466 2.317 0.915
H -1.321 0.546 1.096
H 1.420 -1.094 -1.846
H 1.114 -0.764 1.203
H 0.412 -3.006 -0.805
H -0.379 -2.415 2.227
H -1.007 -3.823 1.349
H -2.123 -2.618 2.018
H -2.156 -1.785 -1.496
H -2.078 -3.446 -0.860
H -3.138 -2.238 -0.105
H 2.489 1.348 -1.556
H 2.708 0.943 0.167
H 0.843 4.270 0.756
H 1.316 5.072 -0.765

Rotational constants (GHz): 0.651, 0.286, 0.243